**Isomers (calculated, gas phase, 298.15 K)**

C9H13N5O3S (±0.03 eV)

{"isomer": "CS[C@@]1(O)CC[C@@H](/N=N/c2ncn[nH]2)[C@@H]1C(=O)O", "delta_h_relative_to_the_lowest_isomer_listed_ev": 0.000}
{"isomer": "CS[C@@]1(C(=O)O)CCNC[C@@H]1/N=N/c1nnco1", "delta_h_relative_to_the_lowest_isomer_listed_ev": 1.115}
{"isomer": "C=Cc1nc(/C(S)=N/O)c(O[C@@H](C)N)nc1NO", "delta_h_relative_to_the_lowest_isomer_listed_ev": 2.495}
{"isomer": "O=S(=O)(N[C@@]12CC[C@@H]1[C@@H](NO)C2)c1ccnnn1", "delta_h_relative_to_the_lowest_isomer_listed_ev": 4.472}

C4H8BNO4 (±0.009 eV)

{"isomer": "COC(=O)/C=N/CB(O)O", "delta_h_relative_to_the_lowest_isomer_listed_ev": 0.000}
{"isomer": "COC(=O)/C=N\\CB(O)O", "delta_h_relative_to_the_lowest_isomer_listed_ev": 0.083}

C6H10F3P (±0.009 eV)

{"isomer": "CP(C)[C@@H]1C[C@H]1C(F)(F)F", "delta_h_relative_to_the_lowest_isomer_listed_ev": 0.000}
{"isomer": "CP(C)[C@@H]1C[C@@H]1C(F)(F)F", "delta_h_relative_to_the_lowest_isomer_listed_ev": 0.131}

C11H8N8 (±0.04 eV)

{"isomer": "N#Cc1nccnc1NCc1nccc2nn[nH]c12", "delta_h_relative_to_the_lowest_isomer_listed_ev": 0.000}
{"isomer": "Cc1cnnc(/N=N/c2cnc3ncncc3n2)c1", "delta_h_relative_to_the_lowest_isomer_listed_ev": 1.400}
{"isomer": "Nc1ncc2ccncc2c1/N=N/c1ccnnn1", "delta_h_relative_to_the_lowest_isomer_listed_ev": 1.505}

C7H9BN2O5 (±0.03 eV)

{"isomer": "CC(=O)OB(O)c1n[nH]c(C)c1C(=O)O", "delta_h_relative_to_the_lowest_isomer_listed_ev": 0.000}
{"isomer": "O=COB(O)Oc1cc(CCO)cnn1", "delta_h_relative_to_the_lowest_isomer_listed_ev": 0.710}

C9H16O4S (±0.03 eV)

{"isomer": "CC(C)(C)[C@@H](O)/C=C/C(=O)S(C)(=O)=O", "delta_h_relative_to_the_lowest_isomer_listed_ev": 0.000}
{"isomer": "C=C[C@@H](CCO)OC/C=C/S(C)(=O)=O", "delta_h_relative_to_the_lowest_isomer_listed_ev": 1.129}

C8H11N3 (±0.02 eV)

{"isomer": "c1ncc2c(n1)CCCCN2", "delta_h_relative_to_the_lowest_isomer_listed_ev": 0.000}
{"isomer": "c1ncc2c(n1)CCNCC2", "delta_h_relative_to_the_lowest_isomer_listed_ev": 0.119}
{"isomer": "C[C@@H]1CCc2nncnc2C1", "delta_h_relative_to_the_lowest_isomer_listed_ev": 0.615}
{"isomer": "C=Cn1cnc2c1CCCN2", "delta_h_relative_to_the_lowest_isomer_listed_ev": 0.629}
{"isomer": "CC[C@@H]1Cc2ncnnc2C1", "delta_h_relative_to_the_lowest_isomer_listed_ev": 0.873}
{"isomer": "NCC1Cc2cnncc2C1", "delta_h_relative_to_the_lowest_isomer_listed_ev": 1.009}

C3H7NO3Si (±0.016 eV)

{"isomer": "O=C(O)C/C([SiH3])=N/O", "delta_h_relative_to_the_lowest_isomer_listed_ev": 0.000}
{"isomer": "O=C(C[SiH3])C[N+](=O)[O-]", "delta_h_relative_to_the_lowest_isomer_listed_ev": 1.752}